**Electron affinities of radicals, calculated (isolated molecules, 298.15 K, ±0.6 kcal/mol)**

radical: anion; electron affinity (kcal/mol)
[O]C(=O)C(Oc1ccccc1)C(=O)O: O=C([O-])C(Oc1ccccc1)C(=O)O; 110.7
O=C(O)[C](Oc1ccccc1)C(=O)O: O=C(O)[C-](Oc1ccccc1)C(=O)O; 73.1
CC(C)c1ccnc(C[NH])c1: CC(C)c1ccnc(C[NH-])c1; 22.8
COP(=O)(OC)Oc1ccc([N]C(C)=O)cc1: COP(=O)(OC)Oc1ccc([N-]C(C)=O)cc1; 65.8
[CH2]C(=O)Nc1ccc(OP(=O)(OC)OC)cc1: [CH2-]C(=O)Nc1ccc(OP(=O)(OC)OC)cc1; 47.8
[O]N=Cn1cc(F)nn1: [O-]N=Cn1cc(F)nn1; 62.8